Electron affinities of radicals, computed (isolated molecules, 298.15 K, ±0.5 kcal/mol)

radical	anion	electron affinity (kcal/mol)
CCC1C[CH]C(=O)C(Cl)C1	CCC1C[CH-]C(=O)C(Cl)C1	46.0
CCC1CCC(=O)[C](Cl)C1	CCC1CCC(=O)[C-](Cl)C1	43.7
[CH2]C(=O)NCC(=O)CC(C)C	[CH2-]C(=O)NCC(=O)CC(C)C	43.4
CC(=O)[N]CC(=O)CC(C)C	CC(=O)[N-]CC(=O)CC(C)C	71.4
CC(=O)N[CH]C(=O)CC(C)C	CC(=O)N[CH-]C(=O)CC(C)C	43.8
CC(=O)NCC(=O)[CH]C(C)C	CC(=O)NCC(=O)[CH-]C(C)C	51.9
[O]C(=O)C1C(=O)NC(=O)C1c1cccs1	O=C([O-])C1C(=O)NC(=O)C1c1cccs1	97.6
O=C(O)[C]1C(=O)NC(=O)C1c1cccs1	O=C(O)[C-]1C(=O)NC(=O)C1c1cccs1	82.6
O=C1NC(=O)C(C(=O)O)[C]1c1cccs1	O=C1NC(=O)C(C(=O)O)[C-]1c1cccs1	60.7
[CH2]C(=O)Oc1coc(-c2ccccc2)n1	[CH2-]C(=O)Oc1coc(-c2ccccc2)n1	52.9